Proton affinities, computed (gas phase, 298.15 K, ±0.5 kcal/mol)

**CSCOC(=O)NCC1CC1**

ion formed: atom, proton affinity (kcal/mol)
CSCOC(=[OH+])NCC1CC1: O, 214.7
C[SH+]COC(=O)NCC1CC1: S, 202.3
CSC[OH+]C(=O)NCC1CC1: O, 187.7

**CSCOC(=O)NCCc1ccccc1**

CSCOC(=[OH+])NCCc1ccccc1: O, 215.0
C[SH+]COC(=O)NCCc1ccccc1: S, 207.3
CSC[OH+]C(=O)NCCc1ccccc1: O, 195.1

**CSCOC(=O)NCCl**

CSCOC(=[OH+])NCCl: O, 205.7
C[SH+]COC(=O)NCCl: S, 198.0
CSC[OH+]C(=O)NCCl: O, 182.2

**CSCOC(=O)NCF**

CSCOC(=[OH+])NCF: O, 204.9
C[SH+]COC(=O)NCF: S, 200.3
CSC[OH+]C(=O)NCF: O, 178.1

**CSCOC(=O)NCN(C)C**

CSCOC(=O)NC[NH+](C)C: N, 230.8
C[SH+]COC(=O)NCN(C)C: S, 201.0

**CSCOC(=O)NCNC(C)=O**

CSCOC(=O)NCNC(C)=[OH+]: O, 222.6
C[SH+]COC(=O)NCNC(C)=O: S, 201.1

**CSCOC(=O)NCO**

CSCOC(=[OH+])NCO: O, 206.6
C[SH+]COC(=O)NCO: S, 197.4
CSC[OH+]C(=O)NCO: O, 187.3

**CSCOC(=O)NCS**

CSCOC(=[OH+])NCS: O, 208.9
C[SH+]COC(=O)NCS: S, 199.5
CSC[OH+]C(=O)NCS: O, 181.9

**CSCOC(=O)NC[N+](=O)[O-]**

CSCOC(=[OH+])NC[N+](=O)[O-]: O, 202.1
C[SH+]COC(=O)NC[N+](=O)[O-]: S, 198.0

**CSCOC(=O)NCc1ccccc1**

CSCOC(=[OH+])NCc1ccccc1: O, 213.5
C[SH+]COC(=O)NCc1ccccc1: S, 205.2
CSC[OH+]C(=O)NCc1ccccc1: O, 192.4

**N#CCNC(=O)OCBr**

N#CCNC(=[OH+])OCBr: O, 192.5
[NH+]#CCNC(=O)OCBr: N, 187.9
N#CCNC(=O)[OH+]CBr: O, 166.6

**N#CCNC(=O)OCCO**

N#CCNC(=[OH+])OCCO: O, 209.3
[NH+]#CCNC(=O)OCCO: N, 187.6
N#CCNC(=O)[OH+]CCO: O, 180.1